**Torsional profiles of c1ccc(-c2cc([C@@H]3CO3)no2)cc1 (computed, gas phase, the rest relaxed at each angle, atoms numbered as in the SMILES, hydrogens last, machine-learned potential, ±0.004 eV)**

C6-C7-C8-C9 angle (degrees),torsional energy (eV)
0,0.065
30,0.005
60,0.015
90,0.068
120,0.086
150,0.069
180,0.079
210,0.105
240,0.127
270,0.163
300,0.183
330,0.142